## Reaction enthalpies from bond strengths, calculated (gas phase, 298.15 K, bond dissociation enthalpies in kJ/mol, ±2 kJ/mol)

CC(C)(C)c1ccncn1 + hydrogen chloride, Cl → CC(C)(Cl)c1ccncn1 + methane, C
Broken: C-C in CC(C)(C)c1ccncn1 315, Cl-H in hydrogen chloride, Cl 431
Formed: C-Cl in CC(C)(Cl)c1ccncn1 303, C-H in methane, C 438
ΔH = 746 - 741 = 5 kJ/mol

CS(=O)(=O)c1coc(F)n1 + methane, C → dimethyl sulfone, CS(C)(=O)=O + Fc1ncco1
Broken: S-C in CS(=O)(=O)c1coc(F)n1 358, C-H in methane, C 438
Formed: S-C in dimethyl sulfone, CS(C)(=O)=O 302, C-H in Fc1ncco1 501
ΔH = 796 - 803 = -7 kJ/mol

NC(=O)c1cnc(C(N)=O)cn1 + water, O → NC(=O)O + NC(=O)c1cnccn1
Broken: C-C in NC(=O)c1cnc(C(N)=O)cn1 416, O-H in water, O 496
Formed: C-O in NC(=O)O 457, C-H in NC(=O)c1cnccn1 452
ΔH = 912 - 909 = 3 kJ/mol

O=CC#[N+][O-] + hydrogen bromide, Br → [O-][N+]#CBr + formaldehyde, C=O
Broken: C-C in O=CC#[N+][O-] 353, Br-H in hydrogen bromide, Br 365
Formed: C-Br in [O-][N+]#CBr 261, C-H in formaldehyde, C=O 368
ΔH = 718 - 629 = 89 kJ/mol